Computed forces (±9 kJ/mol/nm), one bond to hydrogen stretched or pressed. Atoms in the order of the SMILES, hydrogens last

molecule                           bond     relaxed length (nm)  length (nm)  force on H, away from its neighbour (kJ/mol/nm)  energy above the relaxed shape (kJ/mol)
C=C[C@H](N/C=C\[S@](C)=O)c1cccs1   C1–H16   0.1082               0.1299       -4061                                            54.0
Clc1ccc([C@H]2C[C@H]2C2CCC2)cc1    C12–H27  0.1090               0.1308       -3720                                            49.7
Cc1ccc(\C=C/C=C/C=C\[C@H]2CO2)cc1  C6–H22   0.1084               0.0955       6308                                             36.0
C=COC(=O)CC(C)C                    C6–H14   0.1091               0.1310       -3771                                            50.7
C#CC[C@H](C=O)CN                   C7–H15   0.1090               0.1003       3566                                             14.3
N#Cc1ccc(CO)cc1                    C10–H17  0.1080               0.1188       -2708                                            16.2
COCCC(=O)NCC(C)=O                  C3–H16   0.1095               0.1205       -2436                                            14.9